Computed conformers of NC(=O)C/N=C/CCO (gas phase, atoms numbered as in the SMILES, hydrogens last, from a machine-learned potential, ±0.4 kJ/mol)

| conformer | shape | energy above the lowest (kJ/mol) |
| --- | --- | --- |
| 1 | H10-N1-C2-O3 -178°; N1-C2-C4-N5 12°; C2-C4-N5-C6 131°; N5-C6-C7-C8 6°; C6-C7-C8-O9 -63°; hydrogen bond O9-H···N5 2.14 Å | 0.00 |
| 2 | H10-N1-C2-O3 2°; N1-C2-C4-N5 0°; C2-C4-N5-C6 -120°; N5-C6-C7-C8 17°; C6-C7-C8-O9 -61°; hydrogen bond O9-H···N5 2.08 Å | 3.23 |
| 3 | H10-N1-C2-O3 180°; N1-C2-C4-N5 15°; C2-C4-N5-C6 134°; N5-C6-C7-C8 119°; C6-C7-C8-O9 63° | 10.64 |
| 4 | H10-N1-C2-O3 179°; N1-C2-C4-N5 -15°; C2-C4-N5-C6 -133°; N5-C6-C7-C8 -116°; C6-C7-C8-O9 -62° | 10.71 |
| 5 | H10-N1-C2-O3 -2°; N1-C2-C4-N5 13°; C2-C4-N5-C6 133°; N5-C6-C7-C8 0°; C6-C7-C8-O9 -180° | 10.72 |